Conformers (computed, gas phase, atoms numbered as in the SMILES, hydrogens last, ±0.4 kJ/mol)

N#C[C@@H]1C[C@@H](F)CCS1

| conformer | shape | relative energy (kJ/mol) |
| --- | --- | --- |
| 1 | C2 on C3 axial; F6 on C5 equatorial | 0.00 |
| 2 | C2 on C3 equatorial; F6 on C5 axial | 1.92 |
| 3 | differs in other angles | 25.24 |
| 4 | differs in other angles | 25.55 |

CCOc1nc(O)nc(OCC=O)n1

| conformer | shape | relative energy (kJ/mol) |
| --- | --- | --- |
| 1 | C1-C2-O3-C4 -180°; C2-O3-C4-N5 0°; N5-C6-O7-H20 180°; N8-C9-O10-C11 175°; C9-O10-C11-C12 -73° | 0.00 |
| 2 | C1-C2-O3-C4 -179°; C2-O3-C4-N5 179°; N5-C6-O7-H20 0°; N8-C9-O10-C11 -7°; C9-O10-C11-C12 -73° | 0.06 |
| 3 | C1-C2-O3-C4 178°; C2-O3-C4-N5 -180°; N5-C6-O7-H20 0°; N8-C9-O10-C11 3°; C9-O10-C11-C12 -69° | 0.11 |
| 4 | C1-C2-O3-C4 -82°; C2-O3-C4-N5 0°; N5-C6-O7-H20 -180°; N8-C9-O10-C11 -174°; C9-O10-C11-C12 72° | 1.11 |
| 5 | C1-C2-O3-C4 -82°; C2-O3-C4-N5 -180°; N5-C6-O7-H20 0°; N8-C9-O10-C11 8°; C9-O10-C11-C12 72° | 1.16 |

OCCCCCB(O)O

| conformer | shape | relative energy (kJ/mol) |
| --- | --- | --- |
| 1 | H10-O1-C2-C3 -174°; O1-C2-C3-C4 68°; C2-C3-C4-C5 -145°; C3-C4-C5-C6 67°; C4-C5-C6-B7 62°; hydrogen bond O8-H···O1 1.89 Å | 0.00 |
| 2 | H10-O1-C2-C3 179°; O1-C2-C3-C4 -57°; C2-C3-C4-C5 -55°; C3-C4-C5-C6 -59°; C4-C5-C6-B7 -180° | 15.16 |
| 3 | H10-O1-C2-C3 -179°; O1-C2-C3-C4 63°; C2-C3-C4-C5 178°; C3-C4-C5-C6 180°; C4-C5-C6-B7 -67° | 22.34 |
| 4 | H10-O1-C2-C3 -61°; O1-C2-C3-C4 -59°; C2-C3-C4-C5 -67°; C3-C4-C5-C6 -179°; C4-C5-C6-B7 179° | 24.27 |

C[Si](C)(C)[C@@H](Cl)CS(C)(=O)=O

| conformer | shape | relative energy (kJ/mol) |
| --- | --- | --- |
| 1 | C1-Si2-C5-Cl6 -65°; Si2-C5-C7-S8 159°; C5-C7-S8-C9 77° | 0.00 |
| 2 | C1-Si2-C5-Cl6 -49°; Si2-C5-C7-S8 -51°; C5-C7-S8-C9 -63° | 4.79 |
| 3 | C1-Si2-C5-Cl6 -77°; Si2-C5-C7-S8 66°; C5-C7-S8-C9 162° | 6.58 |
| 4 | C1-Si2-C5-Cl6 57°; Si2-C5-C7-S8 165°; C5-C7-S8-C9 -164° | 12.26 |

FC(F)(F)C1(SC2CCOCC2)CCCCC1

| conformer | shape | relative energy (kJ/mol) |
| --- | --- | --- |
| 1 | F1-C2-C5-S6 61°; C2-C5-S6-C7 78°; C5-S6-C7-C8 -115° | 0.00 |
| 2 | F1-C2-C5-S6 -54°; C2-C5-S6-C7 -64°; C5-S6-C7-C8 -136° | 3.02 |
| 3 | F1-C2-C5-S6 -167°; C2-C5-S6-C7 -45°; C5-S6-C7-C8 171° | 3.56 |
| 4 | F1-C2-C5-S6 -178°; C2-C5-S6-C7 -74°; C5-S6-C7-C8 119° | 5.50 |
| 5 | F1-C2-C5-S6 58°; C2-C5-S6-C7 61°; C5-S6-C7-C8 61° | 5.77 |

OCc1ccncc1Cc1ccccc1

| conformer | shape | relative energy (kJ/mol) |
| --- | --- | --- |
| 1 | H16-O1-C2-C3 -65°; O1-C2-C3-C4 -81°; C7-C8-C9-C10 116°; C8-C9-C10-C11 -46° | 0.00 |
| 2 | H16-O1-C2-C3 -60°; O1-C2-C3-C4 117°; C7-C8-C9-C10 110°; C8-C9-C10-C11 -52° | 2.61 |
| 3 | H16-O1-C2-C3 66°; O1-C2-C3-C4 14°; C7-C8-C9-C10 115°; C8-C9-C10-C11 144° | 3.64 |
| 4 | H16-O1-C2-C3 56°; O1-C2-C3-C4 -116°; C7-C8-C9-C10 -48°; C8-C9-C10-C11 117° | 9.94 |
| 5 | H16-O1-C2-C3 -178°; O1-C2-C3-C4 -112°; C7-C8-C9-C10 60°; C8-C9-C10-C11 63° | 11.41 |